Computed effects of one substituent (isolated molecules, 298.15 K, ±0.6 kcal/mol)

**Bond dissociation enthalpy**

substituent,molecule,product,bond dissociation enthalpy (kcal/mol)
tert-butyl,C=CCCNC(=O)C(N)C(C)(C)C,C=CCC[N]C(=O)C(N)C(C)(C)C + [H],108.8
chloro,C=CCCNC(=O)C(N)Cl,C=CCC[N]C(=O)C(N)Cl + [H],108.3
ethynyl,C#CC(N)C(=O)NCCC=C,C#CC(N)C(=O)[N]CCC=C + [H],109.3
H,C=CCCNC(=O)CN,C=CCC[N]C(=O)CN + [H],109.7
cyclopropyl,C=CCCNC(=O)C(N)C1CC1,C=CCC[N]C(=O)C(N)C1CC1 + [H],110.6

**Deprotonation enthalpy**

substituent,molecule,product,deprotonation enthalpy (kcal/mol)
methoxy,COC(O)C(=O)OCO,COC([O-])C(=O)OCO,354.7
amino,NC(O)C(=O)OCO,NC([O-])C(=O)OCO,359.3
trifluoromethyl,O=C(OCO)C(O)C(F)(F)F,O=C(OCO)C([O-])C(F)(F)F,338.7
ethyl,CCC(O)C(=O)OCO,CCC([O-])C(=O)OCO,366.5
fluoro,O=C(OCO)C(O)F,O=C(OCO)C([O-])F,333.3

**Proton affinity**

substituent,molecule,product,proton affinity (kcal/mol)
methoxy,C#Cc1cccc(C(=O)OCOC)c1,C#Cc1cccc(C(=[OH+])OCOC)c1,206.9
fluoro,C#Cc1cccc(C(=O)OCF)c1,C#Cc1cccc(C(=[OH+])OCF)c1,195.0
phenyl,C#Cc1cccc(C(=O)OCc2ccccc2)c1,C#Cc1cccc(C(=[OH+])OCc2ccccc2)c1,207.0
vinyl,C#Cc1cccc(C(=O)OCC=C)c1,C#Cc1cccc(C(=[OH+])OCC=C)c1,204.2
carboxy,C#Cc1cccc(C(=O)OCC(=O)O)c1,C#Cc1cccc(C(=[OH+])OCC(=O)O)c1,203.8